# Deprotonation enthalpies (computed, gas phase, 298.15 K, ±2 kJ/mol)

## CN(C)C1CCC(=O)C(S)C1

ion formed: atom; deprotonation enthalpy (kJ/mol)
CN(C)C1CCC(=O)C([S-])C1: S; 1425
CN(C)C1CCC(=O)[C-](S)C1: C; 1481

## CN(C)C1CCC(=O)C([N+](=O)[O-])C1

CN(C)C1CCC(=O)[C-]([N+](=O)[O-])C1: C; 1418
CN(C)C1C[CH-]C(=O)C([N+](=O)[O-])C1: C; 1477